Calculated effects of one substituent (isolated molecules, 298.15 K, machine-learned potential, ±2 kJ/mol)

**Deprotonation enthalpy**

| substituent | molecule | product | deprotonation enthalpy (kJ/mol) |
| --- | --- | --- | --- |
| acetamido | COc1ccc(CC(=O)NCNC(C)=O)cc1 | COc1ccc(CC(=O)[N-]CNC(C)=O)cc1 | 1458 |
| acetyl | COc1ccc(CC(=O)NCC(C)=O)cc1 | COc1ccc(CC(=O)[N-]CC(C)=O)cc1 | 1461 |
| dihydroxyboryl | COc1ccc(CC(=O)NCB(O)O)cc1 | COc1ccc(CC(=O)[N-]CB(O)O)cc1 | 1465 |
| oxiranyl | COc1ccc(CC(=O)NCC2CO2)cc1 | COc1ccc(CC(=O)[N-]CC2CO2)cc1 | 1477 |
| cyclopropyl | COc1ccc(CC(=O)NCC2CC2)cc1 | COc1ccc(CC(=O)[N-]CC2CC2)cc1 | 1492 |
| H | CNC(=O)Cc1ccc(OC)cc1 | C[N-]C(=O)Cc1ccc(OC)cc1 | 1499 |

| substituent | molecule | product | deprotonation enthalpy (kJ/mol) |
| --- | --- | --- | --- |
| formyl | N#CCC(=O)c1cccc(C=O)c1 | N#C[CH-]C(=O)c1cccc(C=O)c1 | 1373 |
| carboxy | N#CCC(=O)c1cccc(C(=O)O)c1 | N#C[CH-]C(=O)c1cccc(C(=O)O)c1 | 1380 |
| fluoro | N#CCC(=O)c1cccc(F)c1 | N#C[CH-]C(=O)c1cccc(F)c1 | 1384 |
| methoxycarbonyl | COC(=O)c1cccc(C(=O)CC#N)c1 | COC(=O)c1cccc(C(=O)[CH-]C#N)c1 | 1385 |
| hydroxymethyl | N#CCC(=O)c1cccc(CO)c1 | N#C[CH-]C(=O)c1cccc(CO)c1 | 1393 |
| aminomethyl | N#CCC(=O)c1cccc(CN)c1 | N#C[CH-]C(=O)c1cccc(CN)c1 | 1396 |
| phenyl | N#CCC(=O)c1cccc(-c2ccccc2)c1 | N#C[CH-]C(=O)c1cccc(-c2ccccc2)c1 | 1396 |
| methoxy | COc1cccc(C(=O)CC#N)c1 | COc1cccc(C(=O)[CH-]C#N)c1 | 1397 |
| methyl | Cc1cccc(C(=O)CC#N)c1 | Cc1cccc(C(=O)[CH-]C#N)c1 | 1403 |
| ethyl | CCc1cccc(C(=O)CC#N)c1 | CCc1cccc(C(=O)[CH-]C#N)c1 | 1403 |
| cyclopropyl | N#CCC(=O)c1cccc(C2CC2)c1 | N#C[CH-]C(=O)c1cccc(C2CC2)c1 | 1404 |
| dimethylamino | CN(C)c1cccc(C(=O)CC#N)c1 | CN(C)c1cccc(C(=O)[CH-]C#N)c1 | 1408 |

**Proton affinity**

| substituent | molecule | product | proton affinity (kJ/mol) |
| --- | --- | --- | --- |
| methylsulfonyl | CS(=O)(=O)C(N)CC=O | CS(=O)(=O)C([NH3+])CC=O | 884 |
| cyanomethyl | N#CCC(N)CC=O | N#CCC([NH3+])CC=O | 900 |
| hydroxy | NC(O)CC=O | [NH3+]C(O)CC=O | 904 |
| H | NCCC=O | [NH3+]CCC=O | 923 |
| 4-fluorophenyl | NC(CC=O)c1ccc(F)cc1 | [NH3+]C(CC=O)c1ccc(F)cc1 | 930 |
| phenyl | NC(CC=O)c1ccccc1 | [NH3+]C(CC=O)c1ccccc1 | 941 |
| carboxymethyl | NC(CC=O)CC(=O)O | [NH3+]C(CC=O)CC(=O)O | 946 |
| allyl | C=CCC(N)CC=O | C=CCC([NH3+])CC=O | 950 |